Computed enthalpies of homolysis of C[Si](C)(C)COC=CN (gas phase, 298.15 K, ±2 kJ/mol):

bond: radicals formed, enthalpy of homolysis (kJ/mol)
C-O: [CH2][Si](C)(C)C + NC=C[O], 179
N-H: C[Si](C)(C)COC=C[NH] + [H], 347
C-Si: C[Si](C)C + [CH2]OC=CN, 351
C-O: C[Si](C)(C)C[O] + [CH]=CN, 375
C-H: C[Si](C)(C)[CH]OC=CN + [H], 377
C-Si: [CH3] + C[Si](C)COC=CN, 388
C-N: [CH]=COC[Si](C)(C)C + [NH2], 419
C-H: [CH2][Si](C)(C)COC=CN + [H], 423
C-H: C[Si](C)(C)COC=[C]N + [H], 442
C-H: C[Si](C)(C)CO[C]=CN + [H], 462